**Heats of reaction (calculated, isolated molecules, 298.15 K, ±2 kJ/mol)**

reaction,type,heat of reaction (kJ/mol)
CCC=NCC=O + [H][H] ⇌ CCC=NCCO,reverse of the loss of hydrogen from the alcohol,-83
C=CN=CCC + O ⇌ CCC=NCCO,reverse of the loss of water,-28
CCC=NCCc1cccc(Cl)c1 + Cl ⇌ CCC=NCCc1ccccc1 + ClCl,reverse of the chlorination of the aromatic ring,126
CCC=NC + CCc1ccccc1 ⇌ CCC=NCCc1ccccc1 + C,reverse of the exchange of groups with methane,-25
C=NCSC + CCC ⇌ CCC=NCSC + C,reverse of the exchange of groups with methane,-37
CCC=NCS(C)=O + O ⇌ CCC=NCSC + OO,reverse of the oxidation of the sulfur atom with hydrogen peroxide,224
CC + CC=NC[N+](=O)[O-] ⇌ CCC=NC[N+](=O)[O-] + C,reverse of the exchange of groups with methane,-11
CCC=NCN + 2 O ⇌ CCC=NC[N+](=O)[O-] + 3 [H][H],reverse of the reduction of the nitro group with hydrogen,448